Computed acidities of CN(C)c1ccc2ccc(N)nc2c1 (isolated molecules, 298.15 K, ±0.03 eV)

ion formed: atom, deprotonation enthalpy (eV)
CN(C)c1ccc2ccc([NH-])nc2c1: N, 15.465